Computed positions (Å) and forces (eV/Å, ±0.009), distorted molecules. Atoms in the order of the SMILES, hydrogens last

CCC(=O)N(C)CS(C)(=O)=O

Energy above the relaxed shape: 3.518 eV

atom x y z Fx Fy Fz
C1 1.242 -0.608 -2.926 2.347 -0.191 -4.654
C2 0.496 0.344 -2.150 -4.833 -7.227 4.012
C3 0.840 0.112 -0.639 -8.555 7.580 -3.824
O4 1.611 -0.652 -0.376 5.996 -5.582 3.994
N5 -0.034 0.963 0.253 5.965 -3.948 1.329
C6 -1.032 1.795 -0.141 -5.846 -2.602 2.911
C7 0.282 0.737 1.650 0.131 0.543 -1.751
S8 -0.773 -0.308 2.512 -4.691 -5.858 -3.141
C9 -0.344 -1.996 1.781 0.172 0.075 2.165
O10 -2.195 -0.273 2.019 2.869 1.555 1.447
O11 -0.443 -0.320 3.890 0.299 0.701 0.821
H12 2.344 -0.328 -2.978 -1.101 -0.929 0.775
H13 1.034 -1.671 -2.735 0.407 0.573 0.159
H14 1.033 -0.420 -4.058 -0.188 -0.536 1.724
H15 -0.671 0.116 -2.276 2.269 0.628 0.392
H16 0.627 1.247 -2.345 1.201 7.847 -2.085
H17 -2.038 1.164 -0.165 1.518 1.301 -0.298
H18 -1.307 2.554 0.552 0.417 0.611 0.960
H19 -0.942 2.240 -1.006 0.973 2.009 -4.630
H20 0.250 1.577 2.252 -0.221 2.392 0.878
H21 1.287 0.381 1.799 0.346 -0.585 -0.257
H22 -0.935 -2.814 2.267 0.220 1.196 -0.098
H23 -0.409 -2.138 0.737 -0.550 0.655 -1.193
H24 0.684 -2.161 2.014 0.852 -0.208 0.361

NC[C@H]1C(=O)OC[C@@H]1[C@@H]1CO1

Energy above the relaxed shape: 2.707 eV

atom x y z Fx Fy Fz
N1 0.145 1.794 1.743 2.195 6.761 3.420
C2 -1.052 1.257 1.381 -0.522 -6.920 -1.748
C3 -0.749 0.629 -0.027 1.370 1.724 0.935
C4 -0.406 1.773 -0.978 1.991 -1.784 -0.292
O5 -0.632 2.929 -1.005 -1.343 1.509 0.553
O6 0.494 1.282 -1.872 -0.905 1.625 -0.574
C7 0.887 -0.006 -1.596 2.540 1.502 4.098
C8 0.490 -0.344 -0.132 -3.058 0.834 -1.173
C9 -0.015 -1.768 0.158 3.378 2.036 2.450
C10 0.529 -2.902 -0.555 3.373 -3.077 -1.703
O11 -0.751 -2.405 -0.768 -2.736 -1.042 -1.384
H12 0.172 2.924 1.431 0.008 -3.857 0.679
H13 0.029 1.934 2.791 0.914 -0.088 -1.444
H14 -1.924 1.808 1.246 -1.528 1.216 0.496
H15 -1.182 0.252 2.072 -0.360 2.588 -1.371
H16 -1.563 0.188 -0.459 -2.470 -1.406 -0.936
H17 0.401 -0.653 -2.137 -2.317 -3.510 -3.566
H18 1.936 0.043 -1.771 0.836 -0.806 -0.086
H19 1.109 0.085 0.594 1.556 -0.122 1.063
H20 -0.184 -1.918 1.240 -0.581 -0.043 -0.637
H21 1.232 -2.800 -1.450 -0.984 0.556 1.219
H22 0.763 -4.000 -0.192 -1.356 2.301 -0.001

CC(=O)C/C=C\[C@H]1C[C@@H]1Br

Energy above the relaxed shape: 4.728 eV

atom x y z Fx Fy Fz
C1 2.810 0.377 -0.657 4.262 0.523 -5.152
C2 1.971 -0.291 0.297 -0.498 4.047 0.604
O3 1.922 0.374 1.308 -0.847 -0.875 2.643
C4 0.964 -1.215 -0.182 -1.762 -0.050 -1.558
C5 -0.115 -1.560 0.879 -0.747 2.597 -4.184
C6 -1.393 -1.134 0.822 1.162 -1.723 4.125
C7 -1.669 -0.193 -0.162 -3.641 6.133 -2.014
C8 -2.891 1.314 0.383 9.710 -4.207 3.462
C9 -1.320 1.391 -0.016 -0.941 -3.325 -0.920
Br10 -0.730 2.158 -1.709 -0.539 0.057 0.013
H11 2.246 1.008 -1.447 0.371 -1.158 1.404
H12 3.411 -0.378 -1.325 -1.008 1.188 0.923
H13 3.614 1.100 -0.268 -1.476 -1.322 0.045
H14 0.567 -0.600 -1.228 0.868 -2.252 2.833
H15 1.589 -2.097 -0.400 -0.829 -0.158 -0.682
H16 0.194 -2.287 1.466 1.176 -3.107 3.259
H17 -2.073 -1.398 1.729 0.957 0.323 -1.998
H18 -2.125 -0.494 -1.110 0.380 0.236 0.171
H19 -3.451 1.723 -0.280 -4.075 2.276 -3.624
H20 -2.800 1.188 1.458 -1.399 0.465 -0.195
H21 -0.392 1.507 0.557 -1.121 0.332 0.845